Enthalpies of isomers of C19H26N2O2, computed (isolated molecules, 298.15 K, machine-learned potential, ±0.04 eV)

| isomer | relative enthalpy (eV) |
| --- | --- |
| C[C@@H]1C[C@@H](C(=O)N[C@H]2CNCc3ccccc32)[C@@H]2CCCO[C@@H]21 | 0.000 |
| CC(C)(C(=O)Nc1ccc2oncc2c1)C1CCCCCCC1 | 1.281 |